Bond dissociation enthalpies (calculated, gas phase, 298.15 K, some bonds left out, ±2 kJ/mol)

**FC(F)C1CC2NCSC2(Cl)CN1**

bond	radicals formed	bond dissociation enthalpy (kJ/mol)
C-F	fluorine atom, [F] + F[CH]C1CC2NCSC2(Cl)CN1	511.5
C-H	F[C](F)C1CC2NCSC2(Cl)CN1 + hydrogen atom, [H]	431.4
C-H	FC(F)C1[CH]C2NCSC2(Cl)CN1 + hydrogen atom, [H]	419.0
N-H	FC(F)C1CC2NCSC2(Cl)C[N]1 + hydrogen atom, [H]	416.6
N-H	FC(F)C1CC2[N]CSC2(Cl)CN1 + hydrogen atom, [H]	395.2
C-H	FC(F)[C]1CC2NCSC2(Cl)CN1 + hydrogen atom, [H]	389.9
C-H	FC(F)C1CC2NCSC2(Cl)[CH]N1 + hydrogen atom, [H]	388.0
C-H	FC(F)C1CC2N[CH]SC2(Cl)CN1 + hydrogen atom, [H]	380.7
C-C	F[CH]F + ClC12CN[CH]CC1NCS2	375.8
C-Cl	FC(F)C1CC2NCS[C]2CN1 + chlorine atom, [Cl]	322.2

**Nc1c(Br)noc1O**

bond	radicals formed	bond dissociation enthalpy (kJ/mol)
C-O	Nc1[c]onc1Br + hydroxyl radical, [OH]	502.5
C-N	amino radical, [NH2] + Oc1[c]c(Br)no1	466.3
N-H	[NH]c1c(Br)noc1O + hydrogen atom, [H]	357.7
C-Br	Nc1[c]noc1O + bromine atom, [Br]	349.5
O-H	Nc1c(Br)noc1[O] + hydrogen atom, [H]	273.5

**CN(C)c1ccc(Br)cc1C1CC1**

bond	radicals formed	bond dissociation enthalpy (kJ/mol)
C-H	CN(C)c1c[c]c(Br)cc1C1CC1 + hydrogen atom, [H]	476.0
C-H	CN(C)c1ccc(Br)[c]c1C1CC1 + hydrogen atom, [H]	470.4
C-H	CN(C)c1[c]cc(Br)cc1C1CC1 + hydrogen atom, [H]	468.1
C-C	CN(C)c1[c]cc(Br)cc1 + [CH]1CC1	459.6
C-H	CN(C)c1ccc(Br)cc1C1[CH]C1 + hydrogen atom, [H]	452.2
C-H	CN(C)c1ccc(Br)cc1[C]1CC1 + hydrogen atom, [H]	404.9
C-N	C[N]C + Brc1cc[c]c(C2CC2)c1	388.6
C-H	[CH2]N(C)c1ccc(Br)cc1C1CC1 + hydrogen atom, [H]	385.2
C-Br	CN(C)c1cc[c]cc1C1CC1 + bromine atom, [Br]	346.9
C-N	methyl radical, [CH3] + C[N]c1ccc(Br)cc1C1CC1	282.4

**Cc1cccc(OCC(C)(C)C)c1**

bond	radicals formed	bond dissociation enthalpy (kJ/mol)
C-H	Cc1[c]ccc(OCC(C)(C)C)c1 + hydrogen atom, [H]	474.7
C-H	Cc1cc[c]c(OCC(C)(C)C)c1 + hydrogen atom, [H]	472.5
C-H	Cc1[c]c(OCC(C)(C)C)ccc1 + hydrogen atom, [H]	471.0
C-H	Cc1c[c]cc(OCC(C)(C)C)c1 + hydrogen atom, [H]	469.5
C-C	methyl radical, [CH3] + CC(C)(C)COc1c[c]ccc1	430.6
C-H	[CH2]C(C)(C)COc1cccc(C)c1 + hydrogen atom, [H]	429.0
C-O	Cc1c[c]ccc1 + CC(C)(C)C[O]	424.2
C-H	Cc1cccc(O[CH]C(C)(C)C)c1 + hydrogen atom, [H]	405.8
C-H	[CH2]c1cccc(OCC(C)(C)C)c1 + hydrogen atom, [H]	374.3
C-C	C[C](C)COc1cccc(C)c1 + methyl radical, [CH3]	371.1
C-C	[CH2]Oc1cccc(C)c1 + tert-butyl radical, C[C](C)C	360.9
C-O	Cc1cccc([O])c1 + [CH2]C(C)(C)C	285.2

**N#CCC(N)C(=O)NCOc1ccccc1**

bond	radicals formed	bond dissociation enthalpy (kJ/mol)
C-C	[C]#N + [CH2]C(N)C(=O)NCOc1ccccc1	507.8
C-H	N#CCC(N)C(=O)NCOc1[c]cccc1 + hydrogen atom, [H]	477.0
C-H	N#CCC(N)C(=O)NCOc1cc[c]cc1 + hydrogen atom, [H]	473.1
C-H	N#CCC(N)C(=O)NCOc1c[c]ccc1 + hydrogen atom, [H]	471.1
N-H	N#CCC(N)C(=O)[N]COc1ccccc1 + hydrogen atom, [H]	466.0
N-H	N#CCC([NH])C(=O)NCOc1ccccc1 + hydrogen atom, [H]	431.8
C-O	N#CCC(N)C(=O)NC[O] + phenyl radical, [c]1ccccc1	425.9
C-N	N#CCC(N)[C]=O + [NH]COc1ccccc1	420.3
C-N	N#CCC(N)C([NH])=O + [CH2]Oc1ccccc1	417.2
C-H	N#CCC(N)C(=O)N[CH]Oc1ccccc1 + hydrogen atom, [H]	396.5
C-H	N#C[CH]C(N)C(=O)NCOc1ccccc1 + hydrogen atom, [H]	391.3
C-H	N#CC[C](N)C(=O)NCOc1ccccc1 + hydrogen atom, [H]	362.8
C-N	N#CC[CH]C(=O)NCOc1ccccc1 + amino radical, [NH2]	356.2
C-C	N#CC[CH]N + O=[C]NCOc1ccccc1	349.9
C-C	[CH2]C#N + N[CH]C(=O)NCOc1ccccc1	280.8
C-O	[CH2]NC(=O)C(N)CC#N + phenoxy radical, [O]c1ccccc1	262.2

**Nc1ccc(CP(=O)(O)O)cc1**

bond	radicals formed	bond dissociation enthalpy (kJ/mol)
O-P	Nc1ccc(C[P](=O)O)cc1 + hydroxyl radical, [OH]	506.3
O-H	Nc1ccc(CP([O])(=O)O)cc1 + hydrogen atom, [H]	481.1
C-H	Nc1[c]cc(CP(=O)(O)O)cc1 + hydrogen atom, [H]	474.0
C-H	Nc1c[c]c(CP(=O)(O)O)cc1 + hydrogen atom, [H]	471.6
C-C	Nc1cc[c]cc1 + [CH2]P(=O)(O)O	438.8
C-N	amino radical, [NH2] + O=P(O)(O)Cc1cc[c]cc1	436.5
N-H	[NH]c1ccc(CP(=O)(O)O)cc1 + hydrogen atom, [H]	379.5
C-H	Nc1ccc([CH]P(=O)(O)O)cc1 + hydrogen atom, [H]	366.6
C-P	[CH2]c1ccc(N)cc1 + O=[P](O)O	335.4

**CC(=O)C(O)[SiH3]**

bond	radicals formed	bond dissociation enthalpy (kJ/mol)
O-H	CC(=O)C([O])[SiH3] + hydrogen atom, [H]	414.7
C-H	[CH2]C(=O)C(O)[SiH3] + hydrogen atom, [H]	402.9
Si-H	CC(=O)C(O)[SiH2] + hydrogen atom, [H]	386.3
C-C	methyl radical, [CH3] + O=[C]C(O)[SiH3]	365.6
C-O	CC(=O)[CH][SiH3] + hydroxyl radical, [OH]	361.5
C-H	CC(=O)[C](O)[SiH3] + hydrogen atom, [H]	330.1
C-C	acetyl radical, C[C]=O + O[CH][SiH3]	325.9
C-Si	CC(=O)[CH]O + [SiH3]	270.1

**CC(=O)Oc1ccc(N)s1**

bond	radicals formed	bond dissociation enthalpy (kJ/mol)
C-H	CC(=O)Oc1[c]cc(N)s1 + hydrogen atom, [H]	485.0
C-H	CC(=O)Oc1c[c]c(N)s1 + hydrogen atom, [H]	483.8
C-N	CC(=O)Oc1cc[c]s1 + amino radical, [NH2]	435.2
C-O	CC([O])=O + Nc1cc[c]s1	414.6
C-H	[CH2]C(=O)Oc1ccc(N)s1 + hydrogen atom, [H]	409.7
C-C	methyl radical, [CH3] + Nc1ccc(O[C]=O)s1	389.8
N-H	CC(=O)Oc1ccc([NH])s1 + hydrogen atom, [H]	330.5
C-O	acetyl radical, C[C]=O + Nc1ccc([O])s1	217.9